Computed reaction energies (gas phase, 298.15 K, ±3 kJ/mol)

reaction: type, heat of reaction (kJ/mol)
- NCC1CCC(c2ccc(Cl)cc2)C1 + Cl → NCC1CCC(c2ccccc2)C1 + ClCl: reverse of the chlorination of the aromatic ring, 123.3
- CC1CCC(c2ccccc2)C1 + CN → NCC1CCC(c2ccccc2)C1 + C: reverse of the exchange of groups with methane, -19.3
- NCC1(Cl)CCCC1 + Cl → NCC1CCCC1 + ClCl: reverse of the chlorination of a saturated carbon, 147.5
- NCC1CCCC1Cl + Cl → NCC1CCCC1 + ClCl: reverse of the chlorination of a saturated carbon, 138.7
- Nc1ccc(C2(Cl)CCC(C(F)(F)F)C2)cc1 + Cl → Nc1ccc(C2CCC(C(F)(F)F)C2)cc1 + ClCl: reverse of the chlorination of a saturated carbon, 134.4
- Nc1ccc(C2CCC(C(F)(F)F)C2)cc1[N+](=O)[O-] + O → Nc1ccc(C2CCC(C(F)(F)F)C2)cc1 + O[N+](=O)[O-]: reverse of the nitration of the aromatic ring with nitric acid, 134.6
- Nc1ccc(C2CCC(CC(=O)O)C2)cc1[N+](=O)[O-] + O → Nc1ccc(C2CCC(CC(=O)O)C2)cc1 + O[N+](=O)[O-]: reverse of the nitration of the aromatic ring with nitric acid, 138.9
- CC1CCC(c2ccc(N)cc2)C1 + O=C=O → Nc1ccc(C2CCC(CC(=O)O)C2)cc1: reverse of the loss of carbon dioxide, 26.4
- Nc1ccc(C2CCCC2)c([N+](=O)[O-])c1 + O → Nc1ccc(C2CCCC2)cc1 + O[N+](=O)[O-]: reverse of the nitration of the aromatic ring with nitric acid, 119.7
- Nc1ccc(C2(Cl)CCCC2)cc1 + Cl → Nc1ccc(C2CCCC2)cc1 + ClCl: reverse of the chlorination of a saturated carbon, 138.3
- COC(=O)C1CCC(Br)C1 + O → O=C(O)C1CCC(Br)C1 + CO: reverse of the esterification with methanol, 21.1
- CNC(=O)C1CCC(Br)C1 + O → O=C(O)C1CCC(Br)C1 + CN: reverse of the condensation of the acid with methylamine, 29.7
- O=C(O)C1CCC(C(F)(F)F)C1Cl + Cl → O=C(O)C1CCC(C(F)(F)F)C1 + ClCl: reverse of the chlorination of a saturated carbon, 118.6
- O=C(O)C1CC(C(F)(F)F)CC1Cl + Cl → O=C(O)C1CCC(C(F)(F)F)C1 + ClCl: reverse of the chlorination of a saturated carbon, 128.8
- CC(C)C1CCC(C(=O)O)C1 → O=C(O)C1CCC(C2CC2)C1 + [H][H]: reverse of the opening of the three-membered ring with hydrogen, 156.2
- O=C(O)C1CCC(C2CC2Cl)C1 + Cl → O=C(O)C1CCC(C2CC2)C1 + ClCl: reverse of the chlorination of a saturated carbon, 118.6
- O=C(O)C1CCC(Cc2ccc([N+](=O)[O-])cc2)C1 + O → O=C(O)C1CCC(Cc2ccccc2)C1 + O[N+](=O)[O-]: reverse of the nitration of the aromatic ring with nitric acid, 129.7
- O=C(O)C1CCC(Cc2ccccc2[N+](=O)[O-])C1 + O → O=C(O)C1CCC(Cc2ccccc2)C1 + O[N+](=O)[O-]: reverse of the nitration of the aromatic ring with nitric acid, 121.3
- CNC(=O)C1CCC(Cl)C1 + O → O=C(O)C1CCC(Cl)C1 + CN: reverse of the condensation of the acid with methylamine, 30.1
- CC1CCC(Cl)C1 + O=CO → O=C(O)C1CCC(Cl)C1 + C: reverse of the exchange of groups with methane, -40.0
- O=C(O)C1CCC(F)(Cl)C1 + Cl → O=C(O)C1CCC(F)C1 + ClCl: reverse of the chlorination of a saturated carbon, 130.8
- CC1CCC(F)C1 + O=CO → O=C(O)C1CCC(F)C1 + C: reverse of the exchange of groups with methane, -40.2
- O=C(O)C1CC=CC1 + O → O=C(O)C1CCC(O)C1: reverse of the loss of water, -45.5
- O=C(O)C1C=CCC1 + O → O=C(O)C1CCC(O)C1: reverse of the loss of water, -45.2